Computed geometry and vibrations (gas phase, Å, at the energy minimum)

O=CBCC=O, C3H5BO2:

Frequencies (harmonic, cm-1): 60, 63, 114, 199, 214, 359, 474, 572, 771, 858, 933, 987, 998, 1084, 1139, 1165, 1294, 1401, 1410, 1424, 1689, 1782, 2637, 2904, 2927, 2972, 3111
Zero-point energy: 48.0 kcal/mol
Entropy at 298.15 K (vibrations below 60 cm^-1 counted as 60): 357.5 J/(mol K)
Rotational constants (GHz): 16.803, 1.368, 1.357

11
C3H5BO2
H 0.932 0.725 -0.999
B -0.735 -0.009 0.318
H 1.216 -2.117 0.202
C 1.236 -1.359 -0.602
C 0.730 -0.004 -0.216
O 1.617 -1.647 -1.709
H -1.220 -0.989 0.790
H 1.274 0.319 0.687
H -2.259 1.730 -0.312
O -1.268 2.003 1.420
C -1.524 1.348 0.421

C[Si](C)(C)OB(O)c1onnc1Cl, C5H10BClN2O3Si:

Frequencies (harmonic, cm-1): 20, 34, 46, 63, 110, 142, 153, 162, 165, 178, 196, 198, 248, 263, 265, 296, 306, 446, 529, 575, 598, 618, 644, 678, 692, 698, 702, 708, 734, 771, 777, 782, 874, 875, 890, 998, 1059, 1077, 1166, 1244, 1292, 1294, 1299, 1348, 1420, 1454, 1460, 1461, 1465, 1468, 1476, 1489, 1598, 3031, 3031, 3033, 3113, 3114, 3117, 3121, 3122, 3123, 3860
Zero-point energy: 101.7 kcal/mol
Entropy at 298.15 K (vibrations below 60 cm^-1 counted as 60): 531.5 J/(mol K)
Rotational constants (GHz): 1.037, 0.363, 0.294

23
C5H10BClN2O3Si
H -2.972 1.258 1.446
H 0.245 1.280 -2.758
O -0.157 0.954 -1.950
H -1.569 -2.377 -0.394
C -2.000 1.371 0.964
Cl 3.631 -0.637 0.739
H -3.079 -1.655 0.158
H -1.737 -1.221 3.010
H -2.256 -0.998 -1.259
B 0.743 0.466 -1.053
H -0.212 -0.338 3.093
C 3.414 0.073 -0.781
H -1.411 2.069 1.560
H -0.258 -1.951 2.382
C -0.807 -1.014 2.479
H -2.159 1.812 -0.020
C -2.101 -1.433 -0.272
N 4.479 0.334 -1.609
O 2.657 0.974 -2.597
O 0.358 -0.032 0.127
C 2.274 0.476 -1.405
N 4.067 0.859 -2.674
Si -1.146 -0.270 0.816